Vibrations of CC(=O)NC[C@H](C)[C@H](O)[P@@](CN)c1sncc1Cl, C10H17ClN3O2PS, calculated (isolated molecules, harmonic):

Vibrational wavenumbers, cm⁻¹: 21, 34, 50, 52, 54, 71, 85, 112, 123, 137, 149, 169, 180, 203, 209, 234, 270, 284, 302, 307, 316, 348, 355, 364, 412, 416, 445, 467, 481, 492, 544, 549, 631, 643, 665, 670, 708, 718, 784, 812, 836, 861, 892, 901, 930, 955, 969, 1012, 1038, 1046, 1060, 1081, 1084, 1111, 1134, 1148, 1182, 1198, 1232, 1269, 1281, 1298, 1302, 1329, 1352, 1364, 1380, 1406, 1407, 1416, 1423, 1423, 1473, 1478, 1480, 1494, 1501, 1514, 1520, 1552, 1655, 1741, 3024, 3029, 3044, 3054, 3063, 3078, 3087, 3097, 3114, 3119, 3138, 3148, 3210, 3500, 3588, 3642, 3825
Zero-point energy: 7.523 eV
Entropy at 298.15 K (vibrations below 60 cm^-1 counted as 60): 631.2 J/(mol K)
Rotational constants (GHz): 0.334, 0.290, 0.249